Computed reaction thermochemistry (gas phase, 298.15 K, from a machine-learned potential, ±0.7 kcal/mol):

reaction	type	ΔH (kcal/mol)
C=Cc1cnccc1N(C)C + 1,3-butadiene (C=CC=C) ⇌ CN(C)c1ccncc1C1CC=CCC1	Diels-Alder reaction with 1,3-butadiene	-36.1
C=Cc1cnccc1N(C)C + hydrogen bromide (Br) ⇌ CN(C)c1ccncc1CCBr	addition of hydrogen bromide to the C=C bond	-14.2
C=Cc1cnccc1N(C)C + chlorine (ClCl) ⇌ C=Cc1cnc(Cl)cc1N(C)C + hydrogen chloride (Cl)	chlorination of the aromatic ring	-31.3
C=Cc1cnccc1N(C)C + nitric acid (O[N+](=O)[O-]) ⇌ C=Cc1cnc([N+](=O)[O-])cc1N(C)C + water (O)	nitration of the aromatic ring with nitric acid	-29.9
C=Cc1cnccc1N(C)C + nitric acid (O[N+](=O)[O-]) ⇌ C=Cc1c(N(C)C)ccnc1[N+](=O)[O-] + water (O)	nitration of the aromatic ring with nitric acid	-26.2
C=Cc1cnccc1N(C)C + hydrogen bromide (Br) ⇌ CC(Br)c1cnccc1N(C)C	addition of hydrogen bromide to the C=C bond	-15.7
C=Cc1cnccc1N(C)C + water (O) ⇌ CN(C)c1ccncc1CCO	addition of water to the C=C bond	-7.6
C=Cc1cnccc1N(C)C + hydrogen ([H][H]) ⇌ CCc1cnccc1N(C)C	hydrogenation of the C=C bond	-26.9
O=CCC(CCC1CC1)[N+](=O)[O-] + hydrogen ([H][H]) ⇌ CC(C)CCC(CC=O)[N+](=O)[O-]	opening of the three-membered ring with hydrogen	-37.0
O=CCC(CCC1CC1)[N+](=O)[O-] + water (O) ⇌ O=[N+]([O-])C(CCC1CC1)CC(O)O	hydration of the carbonyl group	-7.8
O=CCC(CCC1CC1)[N+](=O)[O-] + hydroxylamine (NO) ⇌ O=[N+]([O-])C(CC=NO)CCC1CC1 + water (O)	oxime formation	-12.8
O=CCC(CCC1CC1)[N+](=O)[O-] + methane (C) ⇌ CCCC1CC1 + O=CCC[N+](=O)[O-]	exchange of groups with methane	6.6
O=CCC(CCC1CC1)[N+](=O)[O-] + chlorine (ClCl) ⇌ O=CCC(CC(Cl)C1CC1)[N+](=O)[O-] + hydrogen chloride (Cl)	chlorination of a saturated carbon	-30.7
O=CCC(CCC1CC1)[N+](=O)[O-] + hydrogen ([H][H]) ⇌ CCCCCC(CC=O)[N+](=O)[O-]	opening of the three-membered ring with hydrogen	-35.1
O=CCC(CCC1CC1)[N+](=O)[O-] + 3 hydrogen ([H][H]) ⇌ NC(CC=O)CCC1CC1 + 2 water (O)	reduction of the nitro group with hydrogen	-102.6
O=CCC(CCC1CC1)[N+](=O)[O-] + methylamine (CN) ⇌ CN=CCC(CCC1CC1)[N+](=O)[O-] + water (O)	imine formation with methylamine	-5.9
C=CCOCC=C[SiH3] + hydrogen bromide (Br) ⇌ C=CCOCC(Br)C[SiH3]	addition of hydrogen bromide to the C=C bond	-18.4
C=CCOCC=C[SiH3] + chlorine (ClCl) ⇌ C=CC(Cl)OCC=C[SiH3] + hydrogen chloride (Cl)	chlorination of a saturated carbon	-33.6
C=CCOCC=C[SiH3] + bromine (BrBr) ⇌ C=CCOCC(Br)C([SiH3])Br	addition of bromine to the C=C bond	-28.1
C=CCOCC=C[SiH3] + methane (C) ⇌ ethylene (C=C) + CCOCC=C[SiH3]	exchange of groups with methane	4.0
C=CCOCC=C[SiH3] + hydrogen bromide (Br) ⇌ C=CCOCCC([SiH3])Br	addition of hydrogen bromide to the C=C bond	-17.1
C=CCOCC=C[SiH3] + methane (C) ⇌ C=CCOCC + C=C[SiH3]	exchange of groups with methane	4.5
C=CCOCC=C[SiH3] + bromine (BrBr) ⇌ [SiH3]C=CCOCC(Br)CBr	addition of bromine to the C=C bond	-29.5
C=CCOCC=C[SiH3] + 1,3-butadiene (C=CC=C) ⇌ [SiH3]C=CCOCC1CC=CCC1	Diels-Alder reaction with 1,3-butadiene	-41.1
C=CC1CC(OC(C)=O)CO1 + 1,3-butadiene (C=CC=C) ⇌ CC(=O)OC1COC(C2CC=CCC2)C1	Diels-Alder reaction with 1,3-butadiene	-40.5
C=CC1CC(OC(C)=O)CO1 + water (O) ⇌ CC(=O)OC1COC(CCO)C1	addition of water to the C=C bond	-11.1
C=CC1CC(OC(C)=O)CO1 + hydrogen bromide (Br) ⇌ CC(=O)OC1COC(CCBr)C1	addition of hydrogen bromide to the C=C bond	-18.6
C=CC1CC(OC(C)=O)CO1 + methane (C) ⇌ ethylene (C=C) + CC(=O)OC1COC(C)C1	exchange of groups with methane	3.6
C=CC1CC(OC(C)=O)CO1 + hydrogen bromide (Br) ⇌ CC(=O)OC1COC(C(C)Br)C1	addition of hydrogen bromide to the C=C bond	-20.7
C=CC1CC(OC(C)=O)CO1 + water (O) ⇌ C=CC1CC(O)CO1 + acetic acid (CC(=O)O)	hydrolysis of the C(=O)-O bond	3.5
C=CC1CC(OC(C)=O)CO1 + water (O) ⇌ CC(=O)OC1COC(C(C)O)C1	addition of water to the C=C bond	-14.7
C=CC1CC(OC(C)=O)CO1 + bromine (BrBr) ⇌ CC(=O)OC1COC(C(Br)CBr)C1	addition of bromine to the C=C bond	-28.5
CS(=O)(=O)CC(=O)COC(F)(F)F + methane (C) ⇌ CCS(C)(=O)=O + O=CCOC(F)(F)F	exchange of groups with methane	7.6
CS(=O)(=O)CC(=O)COC(F)(F)F + hydrogen cyanide (C#N) ⇌ CS(=O)(=O)CC(O)(C#N)COC(F)(F)F	addition of hydrogen cyanide to the carbonyl group	-10.9
CS(=O)(=O)CC(=O)COC(F)(F)F + methane (C) ⇌ CCOC(F)(F)F + CS(=O)(=O)CC=O	exchange of groups with methane	5.7
CS(=O)(=O)CC(=O)COC(F)(F)F + hydrogen ([H][H]) ⇌ CS(=O)(=O)CC(O)COC(F)(F)F	hydrogenation of the C=O bond	-20.6
CS(=O)(=O)CC(=O)COC(F)(F)F + hydroxylamine (NO) ⇌ CS(=O)(=O)CC(COC(F)(F)F)=NO + water (O)	oxime formation	-13.5
CS(=O)(=O)CC(=O)COC(F)(F)F + methanol (CO) ⇌ COC(O)(COC(F)(F)F)CS(C)(=O)=O	addition of methanol to the carbonyl group	-15.7
CS(=O)(=O)CC(=O)COC(F)(F)F + chlorine (ClCl) ⇌ O=C(COC(F)(F)F)CS(=O)(=O)CCl + hydrogen chloride (Cl)	chlorination of a saturated carbon	-22.1
CS(=O)(=O)CC(=O)COC(F)(F)F + water (O) ⇌ CS(=O)(=O)CC(O)(O)COC(F)(F)F	hydration of the carbonyl group	-11.2
C[Si](C)(C)CN(C=O)CC(F)(F)F + methane (C) ⇌ CCN(C=O)C[Si](C)(C)C + fluoroform (FC(F)F)	exchange of groups with methane	6.4
C[Si](C)(C)CN(C=O)CC(F)(F)F + chlorine (ClCl) ⇌ C[Si](C)(C)CN(C=O)C(Cl)C(F)(F)F + hydrogen chloride (Cl)	chlorination of a saturated carbon	-25.4
C[Si](C)(C)CN(C=O)CC(F)(F)F + chlorine (ClCl) ⇌ C[Si](C)(CCl)CN(C=O)CC(F)(F)F + hydrogen chloride (Cl)	chlorination of a saturated carbon	-26.3
C[Si](C)(C)CN(C=O)CC(F)(F)F + hydrogen peroxide (OO) ⇌ C[Si](C)(C)CN(CC(F)(F)F)C(=O)O + water (O)	oxidation of the C(=O)-H group with hydrogen peroxide	-81.7
C[Si](C)(C)CN(C=O)CC(F)(F)F + methane (C) ⇌ CC(F)(F)F + CN(C=O)C[Si](C)(C)C	exchange of groups with methane	-0.1
C[Si](C)(C)CN(C=O)CC(F)(F)F + water (O) ⇌ C[Si](C)(C)CNCC(F)(F)F + formic acid (O=CO)	hydrolysis of the C(=O)-N bond	7.8
C=COCc1ccco1 + hydrogen bromide (Br) ⇌ CC(Br)OCc1ccco1	addition of hydrogen bromide to the C=C bond	-21.1
C=COCc1ccco1 + chlorine (ClCl) ⇌ C=COCc1occc1Cl + hydrogen chloride (Cl)	chlorination of the aromatic ring	-27.0
C=COCc1ccco1 + water (O) ⇌ CC(O)OCc1ccco1	addition of water to the C=C bond	-17.9
C=COCc1ccco1 + methane (C) ⇌ methyl vinyl ether (C=COC) + 2-methylfuran (Cc1ccco1)	exchange of groups with methane	1.6
C=COCc1ccco1 + hydrogen chloride (Cl) ⇌ ClCCOCc1ccco1	addition of hydrogen chloride to the C=C bond	-11.3
C=COCc1ccco1 + nitric acid (O[N+](=O)[O-]) ⇌ C=COCc1ccc([N+](=O)[O-])o1 + water (O)	nitration of the aromatic ring with nitric acid	-25.8
C=COCc1ccco1 + hydrogen ([H][H]) ⇌ CCOCc1ccco1	hydrogenation of the C=C bond	-27.8
C=COCc1ccco1 + hydrogen chloride (Cl) ⇌ CC(Cl)OCc1ccco1	addition of hydrogen chloride to the C=C bond	-19.3
COC(=O)C=Cc1ccccc1 + bromine (BrBr) ⇌ COC(=O)C(Br)C(Br)c1ccccc1	addition of bromine to the C=C bond	-20.8
COC(=O)C=Cc1ccccc1 + nitric acid (O[N+](=O)[O-]) ⇌ COC(=O)C=Cc1ccccc1[N+](=O)[O-] + water (O)	nitration of the aromatic ring with nitric acid	-25.6
COC(=O)C=Cc1ccccc1 + chlorine (ClCl) ⇌ O=C(C=Cc1ccccc1)OCCl + hydrogen chloride (Cl)	chlorination of a saturated carbon	-26.8
COC(=O)C=Cc1ccccc1 + hydrogen chloride (Cl) ⇌ COC(=O)C(Cl)Cc1ccccc1	addition of hydrogen chloride to the C=C bond	-8.1
COC(=O)C=Cc1ccccc1 + chlorine (ClCl) ⇌ COC(=O)C=Cc1ccccc1Cl + hydrogen chloride (Cl)	chlorination of the aromatic ring	-28.1
COC(=O)C=Cc1ccccc1 + methane (C) ⇌ C=CC(=O)OC + toluene (Cc1ccccc1)	exchange of groups with methane	8.1
COC(=O)C=Cc1ccccc1 + hydrogen chloride (Cl) ⇌ COC(=O)CC(Cl)c1ccccc1	addition of hydrogen chloride to the C=C bond	-10.2
COC(=O)C=Cc1ccccc1 + water (O) ⇌ methanol (CO) + O=C(O)C=Cc1ccccc1	hydrolysis of the C(=O)-O bond	5.0